# Calculated geometry and vibrations (isolated molecules, Å, at the energy minimum)

## CC(=O)Oc1nc(N)c[nH]1, C5H7N3O2

Harmonic vibrations (cm^-1): 50, 62, 93, 179, 183, 253, 312, 349, 355, 465, 571, 594, 611, 632, 671, 705, 716, 767, 782, 935, 1005, 1031, 1065, 1072, 1100, 1133, 1268, 1281, 1322, 1412, 1424, 1480, 1486, 1537, 1575, 1635, 1662, 1800, 3070, 3146, 3189, 3291, 3557, 3658, 3663
Zero-point energy: 341.8 kJ/mol
Entropy at 298.15 K (vibrations below 60 cm^-1 counted as 60): 407.0 J/(mol K)
Rotational constants (GHz): 4.532, 0.743, 0.641

17
C5H7N3O2
C 1.97 2.29 1.73
C 0.97 1.80 0.74
O 0.33 2.48 -0.03
O 0.87 0.45 0.82
C 0.02 -0.26 0.01
N -0.04 -1.56 0.10
C -0.98 -1.91 -0.85
N -1.25 -3.26 -1.07
C -1.47 -0.81 -1.49
N -0.80 0.27 -0.91
H 2.94 1.86 1.51
H 1.68 1.98 2.73
H 2.02 3.38 1.67
H -0.97 -3.82 -0.27
H -2.21 -3.44 -1.30
H -2.18 -0.68 -2.28
H -0.88 1.25 -1.11

## CC(C)/N=C\C=C/CF, C7H12FN

Harmonic vibrations (cm^-1): 24, 45, 46, 138, 200, 228, 230, 260, 320, 354, 404, 442, 528, 584, 691, 760, 821, 931, 943, 951, 970, 983, 1011, 1022, 1069, 1139, 1162, 1168, 1206, 1262, 1282, 1344, 1367, 1394, 1404, 1416, 1427, 1459, 1489, 1494, 1502, 1512, 1516, 1652, 1696, 3015, 3036, 3040, 3056, 3114, 3117, 3118, 3123, 3127, 3135, 3169, 3202
Zero-point energy: 473.1 kJ/mol
Entropy at 298.15 K (vibrations below 60 cm^-1 counted as 60): 424.1 J/(mol K)
Rotational constants (GHz): 4.919, 0.550, 0.532

21
C7H12FN
C 0.22 0.19 -3.05
C -0.12 -0.30 -1.65
C -0.24 -1.82 -1.61
N 0.97 0.10 -0.76
C 0.73 0.39 0.46
C -0.55 0.38 1.17
C -0.71 0.66 2.47
C 0.37 1.01 3.44
F -0.10 2.03 4.27
H -0.56 -0.09 -3.75
H 0.33 1.27 -3.06
H 1.16 -0.25 -3.38
H -1.07 0.14 -1.35
H -0.52 -2.16 -0.61
H 0.72 -2.27 -1.86
H -0.98 -2.16 -2.32
H 1.61 0.66 1.05
H -1.44 0.11 0.60
H -1.70 0.61 2.90
H 1.28 1.36 2.97
H 0.60 0.16 4.09

## O=C(Cc1ccc(CO[C@@H]2CCNC2)[nH]1)c1ccncn1, C15H18N4O2

Harmonic vibrations (cm^-1): 16, 27, 34, 36, 55, 63, 76, 89, 129, 156, 188, 214, 264, 280, 297, 346, 355, 370, 392, 447, 471, 484, 510, 554, 571, 600, 631, 654, 657, 673, 685, 748, 759, 768, 782, 790, 822, 852, 882, 885, 886, 940, 951, 980, 985, 994, 1003, 1009, 1012, 1026, 1027, 1034, 1056, 1066, 1086, 1088, 1120, 1129, 1143, 1174, 1186, 1200, 1216, 1221, 1227, 1261, 1265, 1289, 1291, 1302, 1317, 1319, 1335, 1339, 1344, 1376, 1388, 1412, 1422, 1445, 1461, 1462, 1478, 1481, 1500, 1502, 1511, 1528, 1544, 1600, 1624, 1630, 1758, 2962, 2969, 3028, 3040, 3069, 3075, 3087, 3094, 3103, 3132, 3141, 3186, 3192, 3230, 3241, 3256, 3542, 3622
Zero-point energy: 846.5 kJ/mol
Entropy at 298.15 K (vibrations below 60 cm^-1 counted as 60): 587.3 J/(mol K)
Rotational constants (GHz): 0.392, 0.272, 0.189

39
C15H18N4O2
O -0.81 2.29 3.65
C -1.33 1.60 2.80
C -1.92 0.24 3.10
C -1.05 -0.84 2.54
C -0.00 -1.53 3.11
C 0.55 -2.37 2.10
C -0.19 -2.17 0.95
C -0.06 -2.71 -0.43
O -0.12 -1.69 -1.42
C 0.95 -0.76 -1.32
C 0.74 0.33 -2.38
C 1.84 0.07 -3.41
N 2.93 -0.39 -2.55
C 2.31 -1.39 -1.69
N -1.16 -1.25 1.24
C -1.38 2.11 1.38
C -0.69 3.28 1.05
C -0.79 3.71 -0.26
N -1.51 3.05 -1.18
C -2.12 1.95 -0.76
N -2.10 1.44 0.48
H -2.92 0.17 2.67
H -1.98 0.15 4.18
H 0.33 -1.44 4.13
H 1.38 -3.05 2.20
H 0.87 -3.28 -0.50
H -0.89 -3.38 -0.67
H 0.98 -0.34 -0.32
H -0.26 0.26 -2.80
H 0.87 1.32 -1.94
H 1.51 -0.69 -4.12
H 2.13 0.97 -3.96
H 3.70 -0.77 -3.08
H 2.94 -1.59 -0.82
H 2.11 -2.33 -2.21
H -1.74 -0.79 0.56
H -0.12 3.81 1.80
H -0.28 4.60 -0.60
H -2.70 1.40 -1.49